**Conformers of CC(C)CC(=O)/C=C\CC(N)=O (computed, gas phase, atoms numbered as in the SMILES, hydrogens last, ±0.1 kcal/mol)**

conformer,shape,energy above the lowest (kcal/mol)
1,C1-C2-C4-C5 70°; C2-C4-C5-O6 11°; C4-C5-C7-C8 158°; C7-C8-C9-C10 98°; C8-C9-C10-N11 -87°; hydrogen bond N11-H···O6 2.02 Å,0.00
2,C1-C2-C4-C5 -70°; C2-C4-C5-O6 -11°; C4-C5-C7-C8 155°; C7-C8-C9-C10 99°; C8-C9-C10-N11 -87°; hydrogen bond N11-H···O6 2.03 Å,0.09
3,C1-C2-C4-C5 58°; C2-C4-C5-O6 -105°; C4-C5-C7-C8 161°; C7-C8-C9-C10 97°; C8-C9-C10-N11 -88°; hydrogen bond N11-H···O6 2.02 Å,0.50
4,C1-C2-C4-C5 63°; C2-C4-C5-O6 -2°; C4-C5-C7-C8 -157°; C7-C8-C9-C10 -99°; C8-C9-C10-N11 86°; hydrogen bond N11-H···O6 2.03 Å,1.59